**Bond strengths of CCc1ncc(N)cn1, computed (gas phase, 298.15 K, from a machine-learned potential, ±0.02 eV)**

| bond | radicals formed | bond dissociation enthalpy (eV) |
| --- | --- | --- |
| C-C | [CH3] + [CH2]c1ncc(N)cn1 | 3.415 |
| C-C | [CH2]C + Nc1cn[c]nc1 | 4.422 |
| C-N | CCc1nc[c]cn1 + [NH2] | 4.538 |
| C-H | [CH2]Cc1ncc(N)cn1 + [H] | 4.421 |
| C-H | C[CH]c1ncc(N)cn1 + [H] | 3.792 |
| C-H | CCc1n[c]c(N)cn1 + [H] | 4.561 |
| N-H | CCc1ncc([NH])cn1 + [H] | 3.952 |